Proton affinities of NCNS(=O)(=O)c1cccc(S)c1, calculated (isolated molecules, 298.15 K, from a machine-learned potential, ±2 kJ/mol)

| ion formed | atom | proton affinity (kJ/mol) |
| --- | --- | --- |
| [NH3+]CNS(=O)(=O)c1cccc(S)c1 | N | 922.3 |
| NCNS(=O)(=O)c1cccc([SH2+])c1 | S | 778.3 |